Torsional energies (calculated, isolated molecules, the rest relaxed at each angle, atoms numbered as in the SMILES, hydrogens last, ±0.1 kcal/mol):

**S=C=NCC1CCC1**

C2-N3-C4-C5 angle (degrees)  torsional energy (kcal/mol)
-120                         0.8
-60                          0.1
0                            0.0
60                           0.1
120                          0.8
180                          1.0

**N#CCc1ccc([N+](=O)[O-])cc1**

C2-C3-C4-C5 angle (degrees)  torsional energy (kcal/mol)
-120                         0.6
-60                          0.6
0                            0.0
60                           0.6
120                          0.6
180                          0.0